Electron affinities of radicals, calculated (gas phase, 298.15 K, from a machine-learned potential, ±0.5 kcal/mol)

{"radical": "CCC(=NC)B([O])O", "anion": "CCC(=NC)B([O-])O", "electron_affinity_kcal_per_mol": 69.0}
{"radical": "[O]C(=O)C1CCSC1", "anion": "O=C([O-])C1CCSC1", "electron_affinity_kcal_per_mol": 84.2}
{"radical": "O=C(O)[C]1CCSC1", "anion": "O=C(O)[C-]1CCSC1", "electron_affinity_kcal_per_mol": 43.3}